**Calculated effects of one substituent (gas phase, 298.15 K, ±2 kJ/mol)**

Bond dissociation enthalpy

substituent: molecule | product | bond dissociation enthalpy (kJ/mol)
dimethylamino: CSc1ccc(N(C)C)cn1 | CSc1c[c]c(N(C)C)cn1 + [H] | 463
tert-butyl: CSc1ccc(C(C)(C)C)cn1 | CSc1c[c]c(C(C)(C)C)cn1 + [H] | 464
carbamoyl: CSc1ccc(C(N)=O)cn1 | CSc1c[c]c(C(N)=O)cn1 + [H] | 464
isopropyl: CSc1ccc(C(C)C)cn1 | CSc1c[c]c(C(C)C)cn1 + [H] | 466
cyclopropyl: CSc1ccc(C2CC2)cn1 | CSc1c[c]c(C2CC2)cn1 + [H] | 467
vinyl: C=Cc1ccc(SC)nc1 | C=Cc1[c]cc(SC)nc1 + [H] | 468
ethyl: CCc1ccc(SC)nc1 | CCc1[c]cc(SC)nc1 + [H] | 468
methylthio: CSc1ccc(SC)nc1 | CSc1[c]cc(SC)nc1 + [H] | 468
methyl: CSc1ccc(C)cn1 | CSc1c[c]c(C)cn1 + [H] | 468
acetyl: CSc1ccc(C(C)=O)cn1 | CSc1c[c]c(C(C)=O)cn1 + [H] | 469
H: CSc1ccccn1 | CSc1c[c]ccn1 + [H] | 469
phenyl: CSc1ccc(-c2ccccc2)cn1 | CSc1c[c]c(-c2ccccc2)cn1 + [H] | 469
aminomethyl: CSc1ccc(CN)cn1 | CSc1c[c]c(CN)cn1 + [H] | 469
benzyl: CSc1ccc(Cc2ccccc2)cn1 | CSc1c[c]c(Cc2ccccc2)cn1 + [H] | 470
methoxy: COc1ccc(SC)nc1 | COc1[c]cc(SC)nc1 + [H] | 471
amino: CSc1ccc(N)cn1 | CSc1c[c]c(N)cn1 + [H] | 471
mercapto: CSc1ccc(S)cn1 | CSc1c[c]c(S)cn1 + [H] | 471
hydroxymethyl: CSc1ccc(CO)cn1 | CSc1c[c]c(CO)cn1 + [H] | 472
acetamido: CSc1ccc(NC(C)=O)cn1 | CSc1c[c]c(NC(C)=O)cn1 + [H] | 473
hydroxy: CSc1ccc(O)cn1 | CSc1c[c]c(O)cn1 + [H] | 473
acetoxy: CSc1ccc(OC(C)=O)cn1 | CSc1c[c]c(OC(C)=O)cn1 + [H] | 475
ethynyl: C#Cc1ccc(SC)nc1 | C#Cc1[c]cc(SC)nc1 + [H] | 475
methoxycarbonyl: COC(=O)c1ccc(SC)nc1 | COC(=O)c1[c]cc(SC)nc1 + [H] | 475
bromo: CSc1ccc(Br)cn1 | CSc1c[c]c(Br)cn1 + [H] | 475
formyl: CSc1ccc(C=O)cn1 | CSc1c[c]c(C=O)cn1 + [H] | 475
trifluoromethyl: CSc1ccc(C(F)(F)F)cn1 | CSc1c[c]c(C(F)(F)F)cn1 + [H] | 475
carboxy: CSc1ccc(C(=O)O)cn1 | CSc1c[c]c(C(=O)O)cn1 + [H] | 476
methylsulfonyl: CSc1ccc(S(C)(=O)=O)cn1 | CSc1c[c]c(S(C)(=O)=O)cn1 + [H] | 477
chloro: CSc1ccc(Cl)cn1 | CSc1c[c]c(Cl)cn1 + [H] | 477
cyano: CSc1ccc(C#N)cn1 | CSc1c[c]c(C#N)cn1 + [H] | 477
fluoro: CSc1ccc(F)cn1 | CSc1c[c]c(F)cn1 + [H] | 480
nitro: CSc1ccc([N+](=O)[O-])cn1 | CSc1c[c]c([N+](=O)[O-])cn1 + [H] | 483

substituent: molecule | product | bond dissociation enthalpy (kJ/mol)
carbamoyl: NC(=O)CCC(=O)C(N)=O | [CH2]C(N)=O + [CH2]C(=O)C(N)=O | 337
H: NC(=O)CCC=O | [CH2]C(N)=O + [CH2]C=O | 339
silyl: NC(=O)CCC(=O)[SiH3] | [CH2]C(N)=O + [CH2]C(=O)[SiH3] | 340
mercapto: NC(=O)CCC(=O)S | [CH2]C(N)=O + [CH2]C(=O)S | 347
4-(trifluoromethyl)phenyl: NC(=O)CCC(=O)c1ccc(C(F)(F)F)cc1 | [CH2]C(N)=O + [CH2]C(=O)c1ccc(C(F)(F)F)cc1 | 347
methyl: CC(=O)CCC(N)=O | [CH2]C(C)=O + [CH2]C(N)=O | 347
cyclopropyl: NC(=O)CCC(=O)C1CC1 | [CH2]C(N)=O + [CH2]C(=O)C1CC1 | 348
aminomethyl: NCC(=O)CCC(N)=O | [CH2]C(=O)CN + [CH2]C(N)=O | 348
hydroxy: NC(=O)CCC(=O)O | [CH2]C(N)=O + [CH2]C(=O)O | 352
acetamido: CC(=O)NC(=O)CCC(N)=O | [CH2]C(=O)NC(C)=O + [CH2]C(N)=O | 355
amino: NC(=O)CCC(N)=O | [CH2]C(N)=O + [CH2]C(N)=O | 359
dimethylamino: CN(C)C(=O)CCC(N)=O | [CH2]C(=O)N(C)C + [CH2]C(N)=O | 362

Proton affinity

substituent: molecule | product | proton affinity (kJ/mol)
H: CC#CCOC(=O)OC | CC#CC[OH+]C(=O)OC | 759
formyl: CC#CCOC(=O)OCC=O | CC#CC[OH+]C(=O)OCC=O | 760
propargyl: C#CCCOC(=O)OCC#CC | C#CCCOC(=O)[OH+]CC#CC | 768
methyl: CC#CCOC(=O)OCC | CC#CC[OH+]C(=O)OCC | 769
ethyl: CC#CCOC(=O)OCCC | CC#CC[OH+]C(=O)OCCC | 771
phenyl: CC#CCOC(=O)OCc1ccccc1 | CC#CC[OH+]C(=O)OCc1ccccc1 | 780